**Calculated bonds broken and formed (isolated molecules, 298.15 K, bond dissociation enthalpies in kJ/mol, ±2 kJ/mol)**

C=C(C)C(=S)COc1ccccc1 + hydrogen fluoride (F) → FCOc1ccccc1 + C=C(C)C=S: ΔH 30 kJ/mol
  broken: C-C in C=C(C)C(=S)COc1ccccc1 327, F-H in hydrogen fluoride (F) 570
  formed: C-F in FCOc1ccccc1 483, C-H in C=C(C)C=S 384

C=C(C)C(C)=S + water (O) → methanol (CO) + C=C(C)C=S: ΔH 73 kJ/mol
  broken: C-C in C=C(C)C(C)=S 345, O-H in water (O) 496
  formed: C-O in methanol (CO) 384, C-H in C=C(C)C=S 384